# Computed conformers (gas phase, atoms numbered as in the SMILES, hydrogens last, machine-learned potential, ±0.4 kJ/mol)

## c1ccc2c(c1)CCC[C@@H]2Cc1ccncc1

conformer: shape | relative energy (kJ/mol)
1: C9-C10-C11-C12 61°; C10-C11-C12-C13 70° | 0.00
2: C9-C10-C11-C12 171°; C10-C11-C12-C13 -77° | 1.05
3: C9-C10-C11-C12 -60°; C10-C11-C12-C13 103° | 2.58
4: C9-C10-C11-C12 -60°; C10-C11-C12-C13 105° | 3.10
5: C9-C10-C11-C12 59°; C10-C11-C12-C13 70° | 3.20

## O=C(O)CCCCC(=O)O

1: O1-C2-O3-H11 0°; O1-C2-C4-C5 104°; C2-C4-C5-C6 -53°; C4-C5-C6-C7 -56°; C5-C6-C7-C8 -65° | 0.00
2: O1-C2-O3-H11 2°; O1-C2-C4-C5 -16°; C2-C4-C5-C6 -66°; C4-C5-C6-C7 -63°; C5-C6-C7-C8 84° | 0.57
3: O1-C2-O3-H11 -1°; O1-C2-C4-C5 106°; C2-C4-C5-C6 -53°; C4-C5-C6-C7 -57°; C5-C6-C7-C8 -173° | 1.38
4: O1-C2-O3-H11 1°; O1-C2-C4-C5 15°; C2-C4-C5-C6 66°; C4-C5-C6-C7 59°; C5-C6-C7-C8 58° | 1.76
5: O1-C2-O3-H11 0°; O1-C2-C4-C5 0°; C2-C4-C5-C6 -180°; C4-C5-C6-C7 180°; C5-C6-C7-C8 -179° | 2.26

## O=C(O)N[C@@H](C(=O)O)c1nnsn1

1: O1-C2-O3-H14 0°; O1-C2-N4-C5 -6°; C2-N4-C5-C6 -180°; N4-C5-C6-O7 2°; C5-C6-O8-H17 -179° | 0.00
2: O1-C2-O3-H14 -1°; O1-C2-N4-C5 15°; C2-N4-C5-C6 72°; N4-C5-C6-O7 8°; C5-C6-O8-H17 -180° | 2.03
3: O1-C2-O3-H14 0°; O1-C2-N4-C5 12°; C2-N4-C5-C6 84°; N4-C5-C6-O7 167°; C5-C6-O8-H17 -178° | 5.64
4: O1-C2-O3-H14 1°; O1-C2-N4-C5 0°; C2-N4-C5-C6 168°; N4-C5-C6-O7 -4°; C5-C6-O8-H17 -8°; hydrogen bond O8-H···N13 2.07 Å | 7.80
5: O1-C2-O3-H14 0°; O1-C2-N4-C5 -179°; C2-N4-C5-C6 164°; N4-C5-C6-O7 0°; C5-C6-O8-H17 -179° | 7.92

## CC(C)(C)C(=O)CC(=O)C(F)(F)F

1: C1-C2-C5-O6 104°; C2-C5-C7-C8 163°; C5-C7-C8-O9 104°; C7-C8-C10-F11 -91° | 0.00
2: C1-C2-C5-O6 -18°; C2-C5-C7-C8 172°; C5-C7-C8-O9 -90°; C7-C8-C10-F11 78° | 1.75
3: C1-C2-C5-O6 97°; C2-C5-C7-C8 168°; C5-C7-C8-O9 -91°; C7-C8-C10-F11 83° | 1.82
4: C1-C2-C5-O6 135°; C2-C5-C7-C8 94°; C5-C7-C8-O9 3°; C7-C8-C10-F11 -173° | 1.90
5: C1-C2-C5-O6 13°; C2-C5-C7-C8 88°; C5-C7-C8-O9 -124°; C7-C8-C10-F11 44° | 4.92

## CNc1ccccc1C(=O)O[C@@H]1[C@@H]2C[C@@H]2C[C@H]1N[C@@H]1CCCCS1

1: C1-N2-C3-C4 3°; C7-C8-C9-O10 -175°; C8-C9-O11-C12 -178°; C9-O11-C12-C13 -73°; C16-C17-N18-C19 -101°; N18 on C19 equatorial; hydrogen bond N2-H···O10 1.89 Å | 0.00
2: C1-N2-C3-C4 1°; C7-C8-C9-O10 178°; C8-C9-O11-C12 176°; C9-O11-C12-C13 -72°; C16-C17-N18-C19 -80°; N18 on C19 equatorial; hydrogen bond N2-H···O10 1.88 Å | 19.49
3: C1-N2-C3-C4 4°; C7-C8-C9-O10 180°; C8-C9-O11-C12 180°; C9-O11-C12-C13 -155°; C16-C17-N18-C19 -98°; hydrogen bond N2-H···O10 1.88 Å; hydrogen bond N18-H···O10 2.09 Å | 20.91
4: C1-N2-C3-C4 4°; C7-C8-C9-O10 -174°; C8-C9-O11-C12 -175°; C9-O11-C12-C13 -76°; C16-C17-N18-C19 -176°; hydrogen bond N2-H···O10 1.89 Å | 21.29
5: C1-N2-C3-C4 2°; C7-C8-C9-O10 179°; C8-C9-O11-C12 -180°; C9-O11-C12-C13 -165°; C16-C17-N18-C19 -66°; N18 on C19 equatorial; hydrogen bond N2-H···O10 1.88 Å | 26.55

## C=C(C(=O)O)c1ccc(OCC)c(OCc2ncco2)c1

1: C1-C2-C3-O4 170°; C2-C3-O5-H24 178°; C1-C2-C6-C7 147°; C8-C9-O10-C11 4°; C9-O10-C11-C12 78° | 0.00
2: C1-C2-C3-O4 -174°; C2-C3-O5-H24 -179°; C1-C2-C6-C7 40°; C8-C9-O10-C11 -2°; C9-O10-C11-C12 -179° | 2.90
3: C1-C2-C3-O4 175°; C2-C3-O5-H24 179°; C1-C2-C6-C7 -40°; C8-C9-O10-C11 2°; C9-O10-C11-C12 179° | 3.56
4: C1-C2-C3-O4 -174°; C2-C3-O5-H24 -179°; C1-C2-C6-C7 39°; C8-C9-O10-C11 -2°; C9-O10-C11-C12 -178° | 3.57
5: C1-C2-C3-O4 178°; C2-C3-O5-H24 -180°; C1-C2-C6-C7 39°; C8-C9-O10-C11 109°; C9-O10-C11-C12 173° | 4.31